# Proton affinities (calculated, gas phase, 298.15 K, machine-learned potential, ±2 kJ/mol)

## CON1CCC(C#N)CC1

| ion formed | atom | proton affinity (kJ/mol) |
| --- | --- | --- |
| CO[NH+]1CCC(C#N)CC1 | N | 899.3 |
| CON1CCC(C#[NH+])CC1 | N | 809.2 |
| C[OH+]N1CCC(C#N)CC1 | O | 790.6 |

## CON1CCC(C(C)C)CC1

| ion formed | atom | proton affinity (kJ/mol) |
| --- | --- | --- |
| CO[NH+]1CCC(C(C)C)CC1 | N | 953.7 |
| C[OH+]N1CCC(C(C)C)CC1 | O | 833.0 |

## CON1CCC(C2CC2)CC1

| ion formed | atom | proton affinity (kJ/mol) |
| --- | --- | --- |
| CO[NH+]1CCC(C2CC2)CC1 | N | 937.8 |
| C[OH+]N1CCC(C2CC2)CC1 | O | 812.8 |

## CON1CCC(CN)CC1

| ion formed | atom | proton affinity (kJ/mol) |
| --- | --- | --- |
| CO[NH+]1CCC(CN)CC1 | N | 955.4 |